# Bond dissociation enthalpy by substituent (calculated, isolated molecules, 298.15 K, ±0.02 eV)

substituent,molecule,product,bond dissociation enthalpy (eV)
vinyl,C=CCC(C)(C)S,[CH2]C=C + C[C](C)S,2.977
phenyl,CC(C)(S)Cc1ccccc1,C[C](C)S + [CH2]c1ccccc1,3.108
ethynyl,C#CCC(C)(C)S,C#C[CH2] + C[C](C)S,3.163
dimethylamino,CN(C)CC(C)(C)S,[CH2]N(C)C + C[C](C)S,3.224
formyl,CC(C)(S)CC=O,C[C](C)S + [CH2]C=O,3.256
methylthio,CSCC(C)(C)S,[CH2]SC + C[C](C)S,3.281
amino,CC(C)(S)CN,C[C](C)S + [CH2]N,3.340
cyano,CC(C)(S)CC#N,C[C](C)S + [CH2]C#N,3.348
acetyl,CC(=O)CC(C)(C)S,[CH2]C(C)=O + C[C](C)S,3.355
tert-butyl,CC(C)(C)CC(C)(C)S,[CH2]C(C)(C)C + C[C](C)S,3.359
mercapto,CC(C)(S)CS,C[C](C)S + [CH2]S,3.372
acetamido,CC(=O)NCC(C)(C)S,[CH2]NC(C)=O + C[C](C)S,3.422
carboxy,CC(C)(S)CC(=O)O,C[C](C)S + [CH2]C(=O)O,3.443
methoxycarbonyl,COC(=O)CC(C)(C)S,[CH2]C(=O)OC + C[C](C)S,3.447
carbamoyl,CC(C)(S)CC(N)=O,C[C](C)S + [CH2]C(N)=O,3.464
cyclopropyl,CC(C)(S)CC1CC1,C[C](C)S + [CH2]C1CC1,3.465
isopropyl,CC(C)CC(C)(C)S,[CH2]C(C)C + C[C](C)S,3.494
methoxy,COCC(C)(C)S,[CH2]OC + C[C](C)S,3.514
methyl,CCC(C)(C)S,[CH2]C + C[C](C)S,3.553
aminomethyl,CC(C)(S)CCN,C[C](C)S + [CH2]CN,3.563
ethyl,CCCC(C)(C)S,[CH2]CC + C[C](C)S,3.565
hydroxy,CC(C)(S)CO,C[C](C)S + [CH2]O,3.572
chloro,CC(C)(S)CCl,C[C](C)S + [CH2]Cl,3.590
nitro,CC(C)(S)C[N+](=O)[O-],C[C](C)S + [CH2][N+](=O)[O-],3.605
benzyl,CC(C)(S)CCc1ccccc1,C[C](C)S + [CH2]Cc1ccccc1,3.607
trifluoromethyl,CC(C)(S)CC(F)(F)F,C[C](C)S + [CH2]C(F)(F)F,3.609
hydroxymethyl,CC(C)(S)CCO,C[C](C)S + [CH2]CO,3.611
acetoxy,CC(=O)OCC(C)(C)S,[CH2]OC(C)=O + C[C](C)S,3.615
H,CC(C)(C)S,[CH3] + C[C](C)S,3.624
bromo,CC(C)(S)CBr,C[C](C)S + [CH2]Br,3.644
methylsulfonyl,CC(C)(S)CS(C)(=O)=O,C[C](C)S + [CH2]S(C)(=O)=O,3.659
fluoro,CC(C)(S)CF,C[C](C)S + [CH2]F,3.737